Enthalpies of isomers, calculated (gas phase, 298.15 K)

C8H13FO (±0.8 kJ/mol)

isomer: ΔH relative to the lowest isomer listed (kJ/mol)
OCC/C=C(/CF)C1CC1: 2.0
OCC/C=C(\CF)C1CC1: 0.0

C13H22N6O3S (±1.4 kJ/mol)

NC[C@@]12C[C@@H](CO)C[C@H](S(N)(=O)=O)[C@@]1(NN)Cc1ncncc12: 30.6
NC[C@@]12C[C@H](CO)C[C@@H](S(N)(=O)=O)[C@@]1(NN)Cc1ncncc12: 31.8
NC[C@@]12C[C@@H](CO)C[C@H](S(N)(=O)=O)[C@]1(NN)Cc1ncncc12: 12.8
NC[C@@]12C[C@@H](CO)C[C@@H](S(N)(=O)=O)[C@]1(NN)Cc1ncncc12: 0.0

C6H12N2O3 (±2 kJ/mol)

O=[N+]([O-])C1CCN(CO)CC1: 377.3
CC(=O)CN(C(=O)O)N(C)C: 160.2
NC[C@@H]1CN(C(=O)O)CCO1: 75.0
CCNC(=O)NCOC(C)=O: 0.0